Calculated bond dissociation enthalpies of C#CC1CCC(F)CC1 (isolated molecules, 298.15 K, ±0.5 kcal/mol)

{"bond": "C-H", "radicals_formed": "C#C[C]1CCC(F)CC1 + hydrogen atom ([H])", "bond_dissociation_enthalpy_kcal_per_mol": 87.6}
{"bond": "C-H", "radicals_formed": "C#CC1CC[C](F)CC1 + hydrogen atom ([H])", "bond_dissociation_enthalpy_kcal_per_mol": 98.7}
{"bond": "C-H", "radicals_formed": "C#CC1[CH]CC(F)CC1 + hydrogen atom ([H])", "bond_dissociation_enthalpy_kcal_per_mol": 100.4}
{"bond": "C-H", "radicals_formed": "C#CC1C[CH]C(F)CC1 + hydrogen atom ([H])", "bond_dissociation_enthalpy_kcal_per_mol": 100.7}
{"bond": "C-F", "radicals_formed": "C#CC1CC[CH]CC1 + fluorine atom ([F])", "bond_dissociation_enthalpy_kcal_per_mol": 115.7}
{"bond": "C-C", "radicals_formed": "[C]#C + FC1CC[CH]CC1", "bond_dissociation_enthalpy_kcal_per_mol": 124.8}
{"bond": "C-H", "radicals_formed": "[C]#CC1CCC(F)CC1 + hydrogen atom ([H])", "bond_dissociation_enthalpy_kcal_per_mol": 132.8}